## Bond strengths of O=Cc1ccc2c(C(F)(F)F)c[nH]c2c1, computed (isolated molecules, 298.15 K, machine-learned potential, ±0.6 kcal/mol)

bond: radicals formed; bond dissociation enthalpy (kcal/mol)
- C-C: formyl radical ([CH]=O) + FC(F)(F)c1c[nH]c2c[c]ccc12; 100.3
- C-C: O=Cc1ccc2[c]c[nH]c2c1 + F[C](F)F; 118.6
- C-F: O=Cc1ccc2c([C](F)F)c[nH]c2c1 + fluorine atom ([F]); 121.1
- C-H: O=[C]c1ccc2c(C(F)(F)F)c[nH]c2c1 + hydrogen atom ([H]); 91.1
- C-H: O=Cc1[c]cc2c(C(F)(F)F)c[nH]c2c1 + hydrogen atom ([H]); 114.0
- C-H: O=Cc1c[c]c2c(C(F)(F)F)c[nH]c2c1 + hydrogen atom ([H]); 114.5
- C-H: O=Cc1ccc2c(C(F)(F)F)[c][nH]c2c1 + hydrogen atom ([H]); 120.8
- N-H: O=Cc1ccc2c(c1)[N]C=C2C(F)(F)F + hydrogen atom ([H]); 97.1
- C-H: O=Cc1[c]c2[nH]cc(C(F)(F)F)c2cc1 + hydrogen atom ([H]); 115.0